# Acidities of O=Cc1cc(S)n[nH]1 (calculated, isolated molecules, 298.15 K, from a machine-learned potential, ±1.9 kJ/mol)

ion formed	atom	deprotonation enthalpy (kJ/mol)
O=Cc1cc(S)n[n-]1	N	1395
O=Cc1cc([S-])n[nH]1	S	1403